Geometry and vibrations, computed (isolated molecules, Å, at the energy minimum)

CC(=O)[C@H]1C=CCC[C@@H]1[S@@](C)=O, C9H14O2S

Vibrational wavenumbers, cm⁻¹: 48, 77, 83, 134, 139, 158, 203, 236, 252, 257, 276, 332, 362, 394, 441, 459, 512, 586, 608, 674, 690, 703, 790, 852, 885, 926, 953, 964, 971, 984, 990, 1012, 1044, 1064, 1091, 1102, 1128, 1181, 1200, 1209, 1241, 1271, 1288, 1316, 1332, 1373, 1376, 1384, 1402, 1424, 1458, 1473, 1475, 1484, 1486, 1499, 1698, 1773, 3022, 3033, 3038, 3040, 3043, 3070, 3072, 3088, 3117, 3145, 3152, 3163, 3164, 3176
Zero-point energy: 135.9 kcal/mol
Entropy at 298.15 K (vibrations below 60 cm^-1 counted as 60): 466.3 J/(mol K)
Rotational constants (GHz): 1.021, 0.803, 0.549

26
CC(=O)[C@H]1C=CCC[C@@H]1[S@@](C)=O
C -2.8843 1.0828 -0.3048
C -1.5718 0.4811 -0.7100
O -1.2203 0.3945 -1.8663
C -0.6907 -0.0435 0.4237
C -1.0675 -1.4743 0.7212
C -0.1767 -2.4502 0.9040
C 1.3076 -2.2306 0.8770
C 1.6535 -0.7496 0.9968
C 0.7780 0.0566 0.0508
S 1.2540 1.8401 0.0952
C 1.7210 1.9830 -1.6317
O 0.0005 2.6285 0.2616
H -3.3809 0.4681 0.4463
H -3.5238 1.2144 -1.1718
H -2.6663 2.0504 0.1489
H -0.8990 0.5755 1.3012
H -2.1258 -1.7013 0.7753
H -0.5322 -3.4564 1.0879
H 1.7174 -2.6362 -0.0528
H 1.7770 -2.7915 1.6866
H 1.4824 -0.4111 2.0217
H 2.7094 -0.5852 0.7763
H 0.8966 -0.2948 -0.9750
H 2.5586 1.3131 -1.8232
H 2.0228 3.0143 -1.7946
H 0.8602 1.7223 -2.2441

CC(=O)c1c(C)ccc(NN)c1C#Cc1ccccc1, C17H16N2O

Vibrational wavenumbers, cm⁻¹: 13, 25, 36, 59, 70, 103, 107, 120, 131, 134, 152, 164, 218, 256, 259, 297, 320, 363, 380, 395, 402, 406, 439, 486, 508, 528, 542, 551, 570, 603, 629, 630, 658, 697, 700, 762, 767, 773, 786, 827, 856, 882, 933, 947, 952, 960, 989, 989, 1006, 1015, 1032, 1047, 1063, 1065, 1099, 1129, 1174, 1176, 1194, 1199, 1240, 1289, 1306, 1308, 1320, 1335, 1350, 1353, 1391, 1422, 1441, 1467, 1477, 1480, 1485, 1493, 1510, 1529, 1538, 1619, 1630, 1637, 1649, 1692, 1757, 2266, 3038, 3041, 3108, 3117, 3130, 3160, 3176, 3184, 3190, 3197, 3204, 3205, 3212, 3450, 3561, 3589
Zero-point energy: 181.7 kcal/mol
Entropy at 298.15 K (vibrations below 60 cm^-1 counted as 60): 596.9 J/(mol K)
Rotational constants (GHz): 0.530, 0.198, 0.148

36
CC(=O)c1c(C)ccc(NN)c1C#Cc1ccccc1
C -1.7188 2.1701 0.8355
C -0.2977 2.4507 0.4275
O -0.0085 3.3486 -0.3333
C 0.7789 1.6170 1.0685
C 1.6743 2.2234 1.9546
C 1.5922 3.6900 2.2786
C 2.6557 1.4210 2.5286
C 2.7715 0.0677 2.2330
C 1.8904 -0.5350 1.3394
N 1.9461 -1.8891 1.0391
N 3.1503 -2.5991 1.2018
C 0.8761 0.2552 0.7544
C -0.0044 -0.3464 -0.1903
C -0.7289 -0.8859 -0.9998
C -1.6061 -1.4879 -1.9507
C -1.5223 -2.8576 -2.2264
C -2.3798 -3.4363 -3.1515
C -3.3295 -2.6597 -3.8080
C -3.4179 -1.2976 -3.5374
C -2.5616 -0.7105 -2.6163
H -1.8460 2.4955 1.8703
H -2.4009 2.7223 0.1958
H -1.9333 1.1037 0.8010
H 2.2728 3.9328 3.0922
H 0.5863 3.9798 2.5845
H 1.8518 4.2979 1.4137
H 3.3536 1.8649 3.2266
H 3.5460 -0.5182 2.7056
H 1.4928 -2.1325 0.1733
H 3.2374 -2.8680 2.1722
H 3.9427 -2.0083 0.9686
H -0.7855 -3.4578 -1.7118
H -2.3070 -4.4942 -3.3597
H -3.9962 -3.1134 -4.5271
H -4.1533 -0.6911 -4.0463
H -2.6212 0.3481 -2.4062

CP(C)N1CCCN[C@H](NC(=O)[C@H]2CCCCO2)C1, C13H26N3O2P

Vibrational wavenumbers, cm⁻¹: 24, 32, 37, 51, 77, 86, 95, 140, 145, 190, 197, 206, 232, 232, 250, 255, 270, 298, 313, 326, 340, 376, 389, 407, 443, 450, 478, 513, 531, 550, 572, 628, 662, 675, 689, 710, 729, 776, 810, 828, 834, 860, 861, 872, 881, 908, 916, 932, 956, 959, 968, 986, 1007, 1048, 1058, 1068, 1071, 1092, 1096, 1132, 1138, 1146, 1150, 1199, 1211, 1225, 1240, 1242, 1264, 1289, 1294, 1297, 1306, 1316, 1324, 1329, 1330, 1346, 1356, 1365, 1372, 1375, 1388, 1392, 1396, 1413, 1415, 1417, 1463, 1472, 1475, 1481, 1486, 1488, 1489, 1499, 1501, 1510, 1512, 1518, 1523, 1544, 1719, 2948, 2985, 2988, 3016, 3020, 3025, 3028, 3038, 3040, 3040, 3057, 3062, 3079, 3080, 3086, 3093, 3105, 3106, 3111, 3111, 3111, 3114, 3129, 3130, 3590, 3619
Zero-point energy: 249.4 kcal/mol
Entropy at 298.15 K (vibrations below 60 cm^-1 counted as 60): 609.4 J/(mol K)
Rotational constants (GHz): 0.597, 0.174, 0.148

45
CP(C)N1CCCN[C@H](NC(=O)[C@H]2CCCCO2)C1
C 1.8872 3.1647 2.2899
P 3.1752 2.2078 1.4054
C 3.0157 0.6400 2.3548
N 2.4124 1.8957 -0.0848
C 3.2904 1.7882 -1.2474
C 2.5247 1.8244 -2.5618
C 1.6772 0.5534 -2.8472
N 1.7635 -0.5235 -1.8691
C 1.2210 -0.2594 -0.5510
N -0.1190 -0.8361 -0.4943
C -0.7273 -1.0964 0.6743
O -0.2759 -0.7712 1.7670
C -2.0550 -1.8265 0.5855
C -3.1688 -0.9953 1.2068
C -4.4927 -1.7407 1.0892
C -4.7323 -2.1469 -0.3609
C -3.5292 -2.9037 -0.8926
O -2.3376 -2.1391 -0.7681
C 1.1322 1.2227 -0.1769
H 2.2604 3.3907 3.2895
H 0.9455 2.6241 2.3920
H 1.7123 4.1043 1.7685
H 3.3483 0.8272 3.3774
H 3.6719 -0.1195 1.9287
H 1.9922 0.2606 2.3833
H 3.9899 2.6231 -1.2144
H 3.9019 0.8751 -1.2188
H 1.8889 2.7114 -2.5732
H 3.2575 1.9518 -3.3596
H 0.6257 0.8222 -2.9481
H 1.9727 0.1259 -3.8043
H 2.7044 -0.8755 -1.7997
H 1.8363 -0.7674 0.1939
H -0.4891 -1.2603 -1.3293
H -1.9382 -2.7578 1.1562
H -3.2249 -0.0438 0.6715
H -2.9110 -0.7830 2.2430
H -5.3124 -1.1253 1.4595
H -4.4571 -2.6376 1.7144
H -4.8881 -1.2572 -0.9747
H -5.6212 -2.7729 -0.4521
H -3.4077 -3.8481 -0.3470
H -3.6298 -3.1290 -1.9519
H 0.6244 1.2822 0.7826
H 0.4859 1.7208 -0.9063

c1nc(CN[C@@H]2C[C@H]3N[C@H]3C2)n[nH]1, C8H13N5

Vibrational wavenumbers, cm⁻¹: 32, 44, 55, 119, 158, 230, 310, 339, 357, 404, 453, 519, 540, 630, 638, 678, 696, 766, 808, 842, 856, 861, 872, 911, 917, 966, 972, 991, 1000, 1004, 1038, 1077, 1094, 1098, 1117, 1149, 1154, 1173, 1183, 1187, 1246, 1252, 1265, 1293, 1310, 1335, 1356, 1364, 1367, 1390, 1403, 1438, 1482, 1484, 1486, 1488, 1498, 1507, 1562, 3015, 3040, 3045, 3066, 3097, 3100, 3118, 3176, 3187, 3268, 3500, 3512, 3680
Zero-point energy: 139.5 kcal/mol
Entropy at 298.15 K (vibrations below 60 cm^-1 counted as 60): 437.3 J/(mol K)
Rotational constants (GHz): 1.660, 0.465, 0.437

26
c1nc(CN[C@@H]2C[C@H]3N[C@H]3C2)n[nH]1
C -2.2218 -2.8768 -0.7358
N -1.1657 -2.3908 -1.3521
C -0.2469 -2.2859 -0.3461
C 1.1250 -1.7319 -0.5700
N 1.1361 -0.3846 -1.1287
C 0.3875 0.5757 -0.3223
C 0.3450 1.9509 -1.0059
C 0.2729 2.9329 0.1336
N -0.7332 2.5515 1.1496
C 0.6988 2.2501 1.3721
C 1.0492 0.8219 1.0449
N -0.6838 -2.6739 0.8395
N -1.9532 -3.0563 0.5664
H -3.1738 -3.1091 -1.1797
H 1.6545 -1.7351 0.3815
H 1.6666 -2.3832 -1.2552
H 0.7121 -0.4277 -2.0489
H -0.6412 0.2457 -0.1471
H -0.4941 2.0377 -1.6967
H 1.2733 2.1034 -1.5604
H 0.4625 3.9836 -0.0312
H -0.9753 3.3759 1.6876
H 1.2148 2.7761 2.1623
H 0.7059 0.1178 1.8028
H 2.1328 0.7270 0.9402
H -2.5478 -3.3952 1.2996

C[C@H](CC1CCCCC1)C(C)(C)[C@H]1CNSC1, C15H29NS

Vibrational wavenumbers, cm⁻¹: 25, 31, 62, 71, 100, 118, 140, 162, 201, 228, 238, 265, 269, 274, 289, 300, 316, 329, 344, 374, 411, 419, 436, 444, 462, 515, 534, 538, 570, 588, 704, 733, 773, 795, 803, 834, 855, 862, 890, 897, 909, 921, 933, 938, 950, 957, 991, 994, 1020, 1030, 1045, 1057, 1064, 1074, 1083, 1091, 1094, 1111, 1131, 1136, 1152, 1185, 1194, 1201, 1218, 1238, 1249, 1253, 1266, 1292, 1295, 1305, 1316, 1319, 1340, 1356, 1364, 1370, 1375, 1381, 1385, 1388, 1391, 1402, 1403, 1410, 1417, 1418, 1427, 1481, 1484, 1488, 1490, 1491, 1492, 1496, 1498, 1503, 1509, 1513, 1516, 1517, 1529, 2996, 3000, 3006, 3010, 3015, 3015, 3018, 3021, 3026, 3032, 3036, 3048, 3056, 3058, 3063, 3068, 3072, 3073, 3073, 3079, 3102, 3107, 3113, 3114, 3121, 3123, 3132, 3135, 3483
Zero-point energy: 266.2 kcal/mol
Entropy at 298.15 K (vibrations below 60 cm^-1 counted as 60): 567.9 J/(mol K)
Rotational constants (GHz): 0.826, 0.185, 0.172

46
C[C@H](CC1CCCCC1)C(C)(C)[C@H]1CNSC1
C 1.3418 -1.2086 1.0867
C 0.9157 0.0594 0.3431
C -0.5700 -0.0255 -0.0229
C -1.5406 -0.2058 1.1452
C -1.4465 0.9167 2.1766
C -2.4638 0.7400 3.3004
C -3.8842 0.6275 2.7589
C -3.9874 -0.4959 1.7340
C -2.9705 -0.3063 0.6145
C 1.8157 0.4729 -0.8639
C 3.2897 0.4114 -0.4500
C 1.5077 1.9425 -1.1904
C 1.5468 -0.3637 -2.1369
C 2.3613 0.0627 -3.3735
N 2.1424 -0.9311 -4.4203
S 2.3177 -2.4563 -3.6474
C 1.7615 -1.8812 -1.9992
H 1.0756 -2.1118 0.5386
H 2.4107 -1.2321 1.2862
H 0.8362 -1.2563 2.0507
H 1.0384 0.8864 1.0507
H -0.7189 -0.8656 -0.7089
H -0.8733 0.8744 -0.5655
H -1.3157 -1.1503 1.6540
H -0.4410 0.9639 2.5990
H -1.6218 1.8734 1.6700
H -2.2213 -0.1701 3.8579
H -2.3913 1.5696 4.0054
H -4.1639 1.5726 2.2832
H -4.5883 0.4629 3.5759
H -3.8024 -1.4540 2.2293
H -4.9966 -0.5427 1.3219
H -3.0380 -1.1266 -0.1041
H -3.2056 0.6134 0.0666
H 3.9187 0.9355 -1.1683
H 3.6662 -0.6059 -0.3610
H 3.4210 0.8997 0.5173
H 2.2091 2.3347 -1.9258
H 0.5018 2.0740 -1.5884
H 1.5983 2.5546 -0.2916
H 0.4986 -0.2090 -2.4098
H 3.4286 0.0777 -3.1507
H 2.0625 1.0409 -3.7461
H 1.1870 -0.8534 -4.7518
H 0.8458 -2.3902 -1.7063
H 2.5423 -2.1246 -1.2833

ClCC/N=C/Oc1ccccc1, C9H10ClNO

Vibrational wavenumbers, cm⁻¹: 24, 27, 54, 85, 158, 234, 262, 276, 359, 417, 437, 475, 512, 531, 623, 688, 697, 709, 784, 808, 842, 902, 930, 962, 981, 996, 1002, 1021, 1044, 1070, 1094, 1108, 1169, 1171, 1191, 1220, 1254, 1278, 1322, 1332, 1348, 1379, 1408, 1479, 1490, 1496, 1530, 1643, 1648, 1726, 2996, 3066, 3098, 3114, 3165, 3186, 3194, 3205, 3211, 3215
Zero-point energy: 109.6 kcal/mol
Entropy at 298.15 K (vibrations below 60 cm^-1 counted as 60): 443.6 J/(mol K)
Rotational constants (GHz): 1.624, 0.415, 0.375

22
ClCC/N=C/Oc1ccccc1
Cl -2.7865 1.9644 1.5108
C -1.2155 2.1519 2.3405
C -0.1259 2.5280 1.3592
N 0.1278 1.4287 0.4560
C -0.1244 1.6374 -0.7594
O 0.0086 0.7083 -1.7275
C 0.2890 -0.5968 -1.3290
C -0.6621 -1.3327 -0.6375
C -0.3866 -2.6574 -0.3274
C 0.8225 -3.2336 -0.7081
C 1.7604 -2.4795 -1.4020
C 1.4964 -1.1494 -1.7157
H -1.3485 2.9217 3.0945
H -0.9932 1.1998 2.8117
H -0.4035 3.4540 0.8424
H 0.7808 2.7180 1.9373
H -0.4657 2.5782 -1.1878
H -1.5919 -0.8670 -0.3449
H -1.1197 -3.2421 0.2096
H 1.0291 -4.2660 -0.4662
H 2.6995 -2.9223 -1.7014
H 2.2095 -0.5437 -2.2551